Geometry and vibrations (calculated, isolated molecules, Å, at the energy minimum)

CC(=O)NC[C@H](O)CCN, C6H14N2O2

24
C6H14N2O2
C -1.230 3.837 0.098
C -1.329 2.490 -0.575
O -2.402 2.018 -0.912
N -0.144 1.856 -0.783
C -0.096 0.479 -1.218
C 0.147 -0.455 -0.050
O 1.352 -0.021 0.565
C 0.228 -1.906 -0.499
C 0.320 -2.886 0.662
N 1.550 -2.663 1.439
H -1.639 3.750 1.103
H -0.209 4.208 0.161
H -1.843 4.547 -0.451
H 0.670 2.203 -0.307
H 0.710 0.358 -1.943
H -1.047 0.257 -1.696
H -0.689 -0.347 0.654
H 1.620 -0.737 1.162
H 1.094 -2.025 -1.157
H -0.662 -2.147 -1.084
H 0.242 -3.911 0.287
H -0.524 -2.723 1.333
H 1.527 -3.196 2.297
H 2.353 -2.988 0.916

Vibrational wavenumbers, cm⁻¹: 14, 49, 67, 68, 84, 192, 213, 271, 276, 297, 339, 411, 469, 498, 522, 558, 616, 660, 722, 837, 858, 876, 934, 972, 991, 1007, 1039, 1059, 1088, 1112, 1146, 1157, 1184, 1264, 1281, 1294, 1319, 1339, 1374, 1388, 1403, 1407, 1427, 1470, 1479, 1481, 1492, 1496, 1521, 1558, 1657, 1744, 2977, 3011, 3026, 3055, 3057, 3072, 3084, 3136, 3137, 3154, 3501, 3588, 3622, 3644
Zero-point energy: 556 kJ/mol
Entropy at 298.15 K (vibrations below 60 cm^-1 counted as 60): 454.1 J/(mol K)
Rotational constants (GHz): 3.124, 0.547, 0.514

OCC(O)(O)c1ccc(F)cc1, C8H9FO3

21
C8H9FO3
O -1.480 2.838 1.251
C -1.341 1.489 0.845
C 0.027 1.281 0.203
O 1.031 1.731 1.065
O -0.013 2.077 -0.969
C 0.273 -0.174 -0.114
C 0.983 -0.989 0.766
C 1.158 -2.340 0.492
C 0.607 -2.857 -0.666
F 0.773 -4.162 -0.936
C -0.107 -2.078 -1.558
C -0.271 -0.728 -1.272
H -1.462 3.371 0.451
H -2.120 1.193 0.141
H -1.412 0.877 1.740
H 0.683 2.532 1.475
H 0.881 2.104 -1.320
H 1.409 -0.558 1.659
H 1.712 -2.986 1.156
H -0.517 -2.524 -2.452
H -0.815 -0.096 -1.958

Vibrational wavenumbers, cm⁻¹: 42, 78, 125, 188, 211, 280, 302, 340, 354, 405, 419, 426, 438, 507, 515, 552, 592, 618, 642, 737, 782, 837, 837, 857, 936, 960, 976, 989, 1035, 1075, 1106, 1109, 1133, 1175, 1220, 1253, 1265, 1319, 1325, 1355, 1368, 1412, 1437, 1453, 1498, 1553, 1644, 1660, 3054, 3136, 3201, 3210, 3218, 3224, 3756, 3815, 3821
Zero-point energy: 429 kJ/mol
Entropy at 298.15 K (vibrations below 60 cm^-1 counted as 60): 426.1 J/(mol K)
Rotational constants (GHz): 2.438, 0.482, 0.454

CN(C)CC(=O)N(C)CN, C6H15N3O

25
C6H15N3O
C -1.813 0.811 -1.432
N -1.104 1.307 -0.262
C -1.796 2.458 0.291
C -0.999 0.266 0.748
C -0.208 -0.946 0.277
O -0.742 -2.048 0.228
N 1.089 -0.770 -0.083
C 1.851 0.430 0.203
C 1.831 -1.978 -0.448
N 2.159 -2.875 0.634
H -1.283 -0.039 -1.858
H -2.836 0.490 -1.188
H -1.864 1.598 -2.182
H -2.815 2.211 0.626
H -1.864 3.238 -0.465
H -1.240 2.849 1.143
H -0.523 0.690 1.635
H -1.983 -0.122 1.044
H 1.192 1.290 0.223
H 2.578 0.584 -0.592
H 2.390 0.350 1.151
H 2.749 -1.647 -0.930
H 1.231 -2.528 -1.167
H 1.302 -3.212 1.052
H 2.699 -2.408 1.349

Vibrational wavenumbers, cm⁻¹: 55, 64, 76, 106, 135, 168, 176, 256, 264, 296, 335, 363, 388, 415, 435, 475, 526, 608, 703, 770, 876, 888, 897, 999, 1018, 1070, 1071, 1123, 1130, 1142, 1156, 1174, 1208, 1232, 1301, 1307, 1315, 1382, 1401, 1417, 1446, 1449, 1472, 1476, 1489, 1492, 1495, 1503, 1509, 1518, 1523, 1536, 1662, 1708, 2950, 2959, 2985, 3014, 3060, 3075, 3081, 3086, 3095, 3122, 3133, 3143, 3167, 3509, 3600
Zero-point energy: 586 kJ/mol
Entropy at 298.15 K (vibrations below 60 cm^-1 counted as 60): 452.2 J/(mol K)
Rotational constants (GHz): 2.593, 0.756, 0.682